## Calculated isomers (isolated molecules, 298.15 K)

### C9H10N2O2 (±0.2 kcal/mol)

isomer,relative enthalpy (kcal/mol)
O=[N+]([O-])C/C=N/Cc1ccccc1,0.0
O=[N+]([O-])C/C=N\Cc1ccccc1,3.3

### C12H22OSi (±0.2 kcal/mol)

isomer,relative enthalpy (kcal/mol)
C=C[C@@H](OC/C=C/[Si](C)(C)C)C(=C)C,0.0
C=C[C@@H](OC/C=C\[Si](C)(C)C)C(=C)C,1.9

### C8H11N3O2S (±0.6 kcal/mol)

isomer,relative enthalpy (kcal/mol)
CC(=O)Nc1csc([C@@H](N)C(C)=O)n1,0.0
Nc1ncc2c(c1S(N)(=O)=O)CCC2,6.2
Cn1ncnc1S[C@@H]1CC[C@H]1C(=O)O,22.5
NS(=O)(=O)CN/C=C\c1ccccn1,24.6
NS(=O)(=O)[C@@H]1CCc2cnncc2C1,31.5
O/N=C/[C@@H](C[C@@H]1CCO1)c1ncns1,77.7

### C13H21F2NO2S (±0.3 kcal/mol)

isomer,relative enthalpy (kcal/mol)
O=S(=O)(N[C@@H]1CC[C@@H]2CCC[C@H]2C1)[C@H]1C[C@@H]1C(F)F,0.0
O=S(=O)(N[C@@H]1CC[C@@H]2CCC[C@H]2C1)[C@@H]1C[C@H]1C(F)F,0.5
O=S(=O)(N[C@@H]1CC[C@@H]2CCC[C@H]2C1)[C@H]1C[C@H]1C(F)F,0.8
O=S(=O)(N[C@@H]1CC[C@@H]2CCC[C@@H]2C1)[C@H]1C[C@H]1C(F)F,3.3